# Conformers (calculated, isolated molecules, atoms numbered as in the SMILES, hydrogens last, machine-learned potential, ±0.4 kJ/mol)

## FCBCc1ccccc1

| conformer | shape | ΔE (kJ/mol) |
| --- | --- | --- |
| 1 | F1-C2-B3-C4 -6°; C2-B3-C4-C5 -91°; B3-C4-C5-C6 -91° | 0.0 |
| 2 | F1-C2-B3-C4 0°; C2-B3-C4-C5 -180°; B3-C4-C5-C6 -89° | 7.2 |
| 3 | F1-C2-B3-C4 -179°; C2-B3-C4-C5 0°; B3-C4-C5-C6 -88° | 7.4 |
| 4 | F1-C2-B3-C4 -172°; C2-B3-C4-C5 98°; B3-C4-C5-C6 -94° | 8.6 |

## Cc1ccnc([C@H]2CO2)n1

| conformer | shape | ΔE (kJ/mol) |
| --- | --- | --- |
| 1 | N5-C6-C7-C8 150° | 0.0 |
| 2 | N5-C6-C7-C8 -25° | 1.3 |

## COC(=O)[C@H]1CCC=C1[SiH3]

| conformer | shape | ΔE (kJ/mol) |
| --- | --- | --- |
| 1 | C1-O2-C3-O4 -3°; O2-C3-C5-C6 170° | 0.0 |
| 2 | C1-O2-C3-O4 2°; O2-C3-C5-C6 -32° | 4.8 |
| 3 | C1-O2-C3-O4 2°; O2-C3-C5-C6 -25° | 4.8 |

## C=C(C(F)F)[C@H]1CO1

| conformer | shape | ΔE (kJ/mol) |
| --- | --- | --- |
| 1 | C1-C2-C3-F4 5°; C1-C2-C6-C7 145° | 0.0 |
| 2 | C1-C2-C3-F4 -7°; C1-C2-C6-C7 -75° | 2.6 |
| 3 | C1-C2-C3-F4 -126°; C1-C2-C6-C7 24° | 10.0 |

## CC(=O)N[C@H]1C[C@H](C(=O)CC(=O)O)[C@H](Br)S1

| conformer | shape | ΔE (kJ/mol) |
| --- | --- | --- |
| 1 | C1-C2-N4-C5 175°; C2-N4-C5-C6 83°; C6-C7-C8-O9 7°; C7-C8-C10-C11 -52°; C8-C10-C11-O12 51° | 0.0 |
| 2 | C1-C2-N4-C5 -172°; C2-N4-C5-C6 -53°; C6-C7-C8-O9 5°; C7-C8-C10-C11 -159°; C8-C10-C11-O12 161°; hydrogen bond O13-H···O9 1.75 Å | 5.3 |
| 3 | C1-C2-N4-C5 -173°; C2-N4-C5-C6 -53°; C6-C7-C8-O9 4°; C7-C8-C10-C11 -57°; C8-C10-C11-O12 -95° | 7.5 |
| 4 | C1-C2-N4-C5 174°; C2-N4-C5-C6 80°; C6-C7-C8-O9 172°; C7-C8-C10-C11 176°; C8-C10-C11-O12 -94° | 9.3 |
| 5 | C1-C2-N4-C5 -15°; C2-N4-C5-C6 169°; C6-C7-C8-O9 6°; C7-C8-C10-C11 -64°; C8-C10-C11-O12 16° | 13.2 |

## CC(=O)N[C@H]1C[C@H](C(=O)CC(=O)O)[C@@H](Br)S1

| conformer | shape | ΔE (kJ/mol) |
| --- | --- | --- |
| 1 | C1-C2-N4-C5 -179°; C2-N4-C5-C6 79°; C6-C7-C8-O9 -57°; C7-C8-C10-C11 -60°; C8-C10-C11-O12 8° | 0.0 |
| 2 | C1-C2-N4-C5 178°; C2-N4-C5-C6 76°; C6-C7-C8-O9 -88°; C7-C8-C10-C11 66°; C8-C10-C11-O12 -80° | 2.1 |
| 3 | C1-C2-N4-C5 -179°; C2-N4-C5-C6 72°; C6-C7-C8-O9 -122°; C7-C8-C10-C11 51°; C8-C10-C11-O12 -11° | 3.2 |
| 4 | C1-C2-N4-C5 172°; C2-N4-C5-C6 79°; C6-C7-C8-O9 -89°; C7-C8-C10-C11 -170°; C8-C10-C11-O12 -102° | 4.5 |
| 5 | C1-C2-N4-C5 173°; C2-N4-C5-C6 78°; C6-C7-C8-O9 -115°; C7-C8-C10-C11 -96°; C8-C10-C11-O12 6° | 5.1 |